Calculated deprotonation enthalpies (isolated molecules, 298.15 K, from a machine-learned potential, ±2 kJ/mol):

CCC(C(=O)NCCO)C1CC1:

ion formed              atom  deprotonation enthalpy (kJ/mol)
CCC(C(=O)[N-]CCO)C1CC1  N     1455
CCC(C(=O)NCC[O-])C1CC1  O     1511
CC[C-](C(=O)NCCO)C1CC1  C     1521

CCC(C(=O)NCc1ccccc1)N(C)C:

ion formed                    atom  deprotonation enthalpy (kJ/mol)
CCC(C(=O)[N-]Cc1ccccc1)N(C)C  N     1474
CC[C-](C(=O)NCc1ccccc1)N(C)C  C     1547

CCC(CC#N)C(=O)NCO:

ion formed             atom  deprotonation enthalpy (kJ/mol)
CCC(CC#N)C(=O)[N-]CO   N     1430
CC[C-](CC#N)C(=O)NCO   C     1485
CCC(CC#N)C(=O)NC[O-]   O     1491
CCC([CH-]C#N)C(=O)NCO  C     1501

CCC(CC(=O)O)C(=O)NCN:

ion formed                atom  deprotonation enthalpy (kJ/mol)
CCC(CC(=O)[O-])C(=O)NCN   O     1380
CCC(CC(=O)O)C(=O)[N-]CN   N     1404
CC[C-](CC(=O)O)C(=O)NCN   C     1480
CCC([CH-]C(=O)O)C(=O)NCN  C     1484

CCC(CC(=O)OC)C(=O)NCS(C)(=O)=O:

ion formed                           atom  deprotonation enthalpy (kJ/mol)
CCC(CC(=O)OC)C(=O)[N-]CS(C)(=O)=O    N     1421
CCC([CH-]C(=O)OC)C(=O)NCS(C)(=O)=O   C     1452
CC[C-](CC(=O)OC)C(=O)NCS(C)(=O)=O    C     1486
[CH2-]S(=O)(=O)CNC(=O)C(CC)CC(=O)OC  C     1488
CCC(CC(=O)OC)C(=O)N[CH-]S(C)(=O)=O   C     1494

CCC(CC(F)(F)F)C(=O)NCc1ccccc1:

ion formed                        atom  deprotonation enthalpy (kJ/mol)
CCC(CC(F)(F)F)C(=O)[N-]Cc1ccccc1  N     1452
CC[C-](CC(F)(F)F)C(=O)NCc1ccccc1  C     1517

CCC(CC)C(=O)NCN(C)C:

ion formed              atom  deprotonation enthalpy (kJ/mol)
CCC(CC)C(=O)[N-]CN(C)C  N     1486
CC[C-](CC)C(=O)NCN(C)C  C     1571

CCC(CN)C(=O)NCOC(C)=O:

ion formed                  atom  deprotonation enthalpy (kJ/mol)
CCC(CN)C(=O)[N-]COC(C)=O    N     1468
[CH2-]C(=O)OCNC(=O)C(CC)CN  C     1510
CC[C-](CN)C(=O)NCOC(C)=O    C     1541